# Bond lengths and angles of C[C@@]1(N)CCC[C@@H](NO)[C@H]1C(=O)O, computed (gas phase, atoms numbered as in the SMILES, hydrogens last)

bond: length (Å)
- C1-C2: 1.524
- C2-N3: 1.482
- C2-C4: 1.532
- C4-C5: 1.522
- C5-C6: 1.522
- C6-C7: 1.522
- C7-N8: 1.467
- N8-O9: 1.443
- C7-C10: 1.538
- C10-C11: 1.534
- C11=O12: 1.206
- C11-O13: 1.330
- C10-C2: 1.551
- C1-H14: 1.090
- C1-H15: 1.092
- C1-H16: 1.085
- N3-H17: 1.014
- N3-H18: 1.013
- C4-H19: 1.096
- C4-H20: 1.093
- C5-H21: 1.090
- C5-H22: 1.091
- C6-H23: 1.088
- C6-H24: 1.094
- C7-H25: 1.095
- N8-H26: 1.016
- O9-H27: 0.959
- C10-H28: 1.098
- O13-H29: 0.992

angle: value (degrees)
- C1-C2-N3: 106.9
- C1-C2-C4: 111.1
- C1-C2-C10: 112.5
- N3-C2-C4: 110.0
- N3-C2-C10: 106.7
- C4-C2-C10: 109.5
- C2-C4-C5: 113.7
- C4-C5-C6: 109.8
- C5-C6-C7: 111.7
- C6-C7-N8: 110.1
- C6-C7-C10: 110.7
- N8-C7-C10: 110.4
- C7-N8-O9: 106.2
- C7-C10-C11: 111.5